**Computed geometry (isolated molecules, Å, at the energy minimum)**

**CC(C)[C@@](C)(F)[C@@H]1C[C@@H]2CCS[C@H]2C1, C12H21FS**

35
CC(C)[C@@](C)(F)[C@@H]1C[C@@H]2CCS[C@H]2C1 C12H21FS
C 1.94 -2.02 -0.13
H 1.68 1.20 1.06
C -1.05 -1.42 -0.56
H 2.96 -0.43 2.48
H 1.21 -2.81 -0.24
H -4.78 0.98 -1.40
F 0.72 -1.05 1.64
H 3.45 0.18 -1.20
C -2.04 0.75 -0.50
H 2.41 -1.84 -1.09
H -0.81 -2.30 0.03
H 0.49 -0.24 -1.53
C 1.27 -0.75 0.37
H 3.93 0.91 1.86
H 2.70 -2.35 0.58
C 3.37 0.02 1.57
H -0.13 1.85 -0.59
C -0.59 0.99 -0.11
H -0.52 1.12 0.98
H -3.16 1.61 1.11
H -2.15 -0.65 1.10
C -3.22 1.54 0.02
C 0.09 -0.35 -0.52
H 4.07 -0.68 1.12
H 2.10 1.30 -1.39
C 2.86 0.94 -0.70
H 3.52 1.78 -0.48
S -3.95 -1.07 -0.42
H -3.29 2.54 -0.39
C 2.26 0.40 0.60
C -4.45 0.71 -0.39
H -5.28 0.83 0.29
H -2.10 0.71 -1.59
C -2.24 -0.66 0.01
H -1.26 -1.73 -1.58

Rotational constants (GHz): 1.415, 0.317, 0.292

**CC(C)[C@@](C)(F)[C@@H]1C[C@H]2CCS[C@@H]2C1, C12H21FS**

35
CC(C)[C@@](C)(F)[C@@H]1C[C@H]2CCS[C@@H]2C1 C12H21FS
H -1.44 1.80 -1.90
C -1.98 0.95 -2.33
C 1.08 0.71 2.08
C 1.94 0.20 0.94
H 1.97 -0.89 1.03
C -1.20 -0.67 -0.51
H -2.40 -1.22 1.19
H 3.32 1.83 1.10
C 1.08 0.55 -0.28
H 1.30 -0.10 -1.12
H -1.62 -2.49 -2.48
H 4.08 0.34 0.53
H 1.26 1.58 -0.60
H -3.10 -1.68 -0.36
H -1.89 -1.38 -3.83
H -0.28 -0.35 -2.38
H -3.00 0.98 -1.96
C 3.63 0.35 2.66
S 2.02 0.29 3.57
C -2.54 -0.90 0.16
C -0.26 0.09 1.77
C -1.31 -0.39 -2.01
H -3.14 0.01 0.16
H 4.07 -0.64 2.71
C -2.02 -1.51 -2.76
H -3.09 -1.51 -2.56
C -0.38 0.39 0.24
H -1.09 0.51 2.34
H -0.91 1.33 0.13
F -0.48 -1.88 -0.40
H 1.00 1.80 2.01
H -0.22 -0.98 1.95
C 3.32 0.75 1.20
H -2.02 1.09 -3.41
H 4.29 1.06 3.15

Rotational constants (GHz): 1.432, 0.311, 0.294

**CC(C)[C@@](C)(F)[C@@H]1C[C@H]2CCS[C@H]2C1, C12H21FS**

35
CC(C)[C@@](C)(F)[C@@H]1C[C@H]2CCS[C@H]2C1 C12H21FS
C 0.28 -1.86 0.70
C 0.83 1.95 -1.65
H -1.57 0.87 0.19
H -0.74 0.65 1.73
H 1.60 1.55 -2.31
H 0.68 2.99 -1.91
C -2.99 -1.42 -1.00
C 1.45 0.39 0.27
H 2.22 3.76 -0.07
H -3.96 -1.81 0.87
C -1.18 -2.31 0.76
H 3.29 2.47 -0.62
C 0.19 -0.45 0.12
C 2.48 2.71 0.08
H -3.80 -0.08 0.51
H 0.69 -1.81 1.71
H -2.14 -1.07 2.26
H 2.81 -1.26 0.09
H -1.33 -3.15 1.44
C -1.97 -1.05 1.18
H -0.01 -0.55 -0.95
H 0.44 2.23 0.44
H 2.49 -0.43 -1.43
C 1.25 1.84 -0.18
C -3.30 -1.05 0.45
H 2.85 2.58 1.09
H -2.53 -0.59 -1.53
C 2.65 -0.29 -0.36
C -1.05 0.14 0.82
F 1.73 0.46 1.66
H 3.55 0.30 -0.21
H -3.87 -1.75 -1.55
S -1.82 -2.81 -0.88
H -0.10 1.42 -1.85
H 0.89 -2.54 0.11

Rotational constants (GHz): 1.167, 0.366, 0.351

**CC(C)[C@@](C)(F)[C@H]1C[C@@H]2CCS[C@@H]2C1, C12H21FS**

35
CC(C)[C@@](C)(F)[C@H]1C[C@@H]2CCS[C@@H]2C1 C12H21FS
C -0.03 0.16 -0.08
C 0.76 2.24 0.80
C -0.34 -2.32 1.63
C 0.25 1.07 -1.29
H -1.87 -0.82 1.67
F -2.29 -0.13 -0.68
H 2.42 2.54 -2.21
C 3.12 1.68 -0.33
H 4.17 1.97 -0.29
H 3.06 0.67 -0.74
H 0.19 3.23 -1.04
C -1.52 -1.60 0.98
H -1.65 -2.46 -1.66
H -3.05 -2.92 1.73
H 0.95 0.60 -1.99
H -0.19 0.72 2.05
H 0.53 3.17 1.31
H -3.51 -2.09 0.24
H 2.55 3.68 -0.86
C 0.82 2.39 -0.73
H -0.64 -1.19 -2.36
H 0.47 -1.64 1.89
C 2.27 2.66 -1.13
H 0.07 -2.37 -1.25
H -2.37 -3.44 0.20
H -0.67 -2.82 2.54
H 0.06 -3.09 0.96
H -0.68 1.25 -1.83
H 0.88 -0.40 0.16
C -1.14 -0.86 -0.30
H -1.28 1.58 0.94
C -0.82 -1.78 -1.47
C -2.68 -2.57 0.77
C -0.28 1.16 1.05
S 2.44 1.73 1.35

Rotational constants (GHz): 1.186, 0.376, 0.340

**CC(C)[C@@](C)(c1cnoc1)N1[C@@](C)(F)C[C@@]2(C)S[C@@H](Cl)C[C@@]12C#N, C17H23ClFN3OS**

47
CC(C)[C@@](C)(c1cnoc1)N1[C@@](C)(F)C[C@@]2(C)S[C@@H](Cl)C[C@@]12C#N C17H23ClFN3OS
H 3.08 -0.95 -0.31
O -1.13 3.64 -1.34
C -1.12 -0.56 -1.77
H 0.18 -3.01 -0.22
C 2.81 1.50 -1.68
H 1.67 -1.70 -1.08
N -1.26 3.87 0.03
C -2.42 0.40 0.07
S -3.40 -2.12 -0.06
C 0.08 2.07 -0.35
H -1.24 -4.02 0.00
H 1.42 1.42 2.01
C -1.23 -1.77 1.70
H 2.73 0.58 1.17
H -2.37 0.59 1.14
C -1.62 -1.92 0.23
H 1.06 0.40 -2.15
N 0.05 -0.28 0.37
C -0.34 2.58 -1.53
H -4.05 -0.16 -1.27
C 1.91 1.29 1.05
H 0.92 -1.83 3.28
F -0.43 0.28 2.61
H 3.01 -1.11 -2.06
C 1.75 0.46 -1.31
C 1.19 -1.40 2.32
H 1.54 -2.21 1.67
C -0.89 -3.08 -0.42
C -0.54 2.94 0.60
C 2.41 -0.91 -1.18
Cl -5.04 0.23 0.80
C -3.72 -0.35 -0.25
H -0.18 2.30 -2.56
H 3.66 1.46 -0.99
H -0.49 2.90 1.67
H -2.41 1.35 -0.45
C 0.93 0.86 -0.05
H -2.04 -1.35 2.29
C -0.05 -0.77 1.72
H 1.99 -0.70 2.48
H -0.95 -2.72 2.14
H -1.05 -3.11 -1.50
H 3.19 1.29 -2.68
H 2.34 2.24 0.76
H 2.42 2.51 -1.67
C -1.23 -0.52 -0.31
N -1.13 -0.59 -2.93

Rotational constants (GHz): 0.293, 0.204, 0.171

**CC(C)[C@@](C)(c1cnoc1)N1[C@@](C)(F)C[C@@]2(C)S[C@@H](Cl)C[C@]12C#N, C17H23ClFN3OS**

47
CC(C)[C@@](C)(c1cnoc1)N1[C@@](C)(F)C[C@@]2(C)S[C@@H](Cl)C[C@]12C#N C17H23ClFN3OS
C -1.02 -1.44 -2.43
C 1.23 0.28 2.05
H -2.00 -1.80 -2.10
H 0.98 -0.72 2.38
C 1.45 -1.45 -2.02
H -2.04 -1.57 0.05
C 0.11 -1.58 -0.13
O -2.92 0.59 2.69
N -3.39 0.77 1.39
S -0.11 -3.83 -1.47
Cl -0.94 -4.79 1.21
H 1.67 2.17 0.09
H 2.27 0.28 1.73
C -1.12 0.71 1.39
C -1.20 -2.14 0.44
C -1.28 -3.60 -0.08
N 2.09 -2.78 1.16
H 2.28 -2.05 -1.67
C 0.78 3.13 1.75
C 0.68 2.21 0.53
H 1.12 0.94 2.91
H 0.59 1.05 -2.86
H -0.12 3.07 2.36
H 2.34 0.88 -2.94
H -2.45 0.96 -0.42
H 0.15 3.73 -0.91
H 1.64 2.90 2.38
H -1.03 -0.36 -2.39
C 1.50 1.05 -2.27
H -1.24 -2.13 1.52
C 1.49 -0.08 -1.27
H -0.89 -1.77 -3.46
N 0.39 -0.14 -0.30
C -0.31 2.85 -0.45
H 0.88 4.16 1.41
C -2.32 0.84 0.64
H 1.54 -1.30 -3.09
H -1.10 0.41 3.61
H 1.63 2.03 -1.82
C 0.31 0.75 0.91
H -0.62 2.17 -1.24
C 0.12 -2.03 -1.60
C -1.58 0.56 2.66
F 2.72 -0.00 -0.60
H -2.29 -3.83 -0.41
H -1.20 3.19 0.08
C 1.22 -2.28 0.58

Rotational constants (GHz): 0.304, 0.203, 0.161